Calculated bond strengths (gas phase, 298.15 K, ±2 kJ/mol)

CCOCC(C)(CC(C)C[Si](C)(C)C)c1cc(SC)cs1

bond	radicals formed	bond dissociation enthalpy (kJ/mol)
C-C	methyl radical, [CH3] + [CH2]OCC(C)(CC(C)C[Si](C)(C)C)c1cc(SC)cs1	370
C-O	ethyl radical, [CH2]C + CSc1csc(C(C)(C[O])CC(C)C[Si](C)(C)C)c1	360
C-O	CC[O] + [CH2]C(C)(CC(C)C[Si](C)(C)C)c1cc(SC)cs1	367
C-C	[CH2]OCC + CSc1csc([C](C)CC(C)C[Si](C)(C)C)c1	289
C-C	CCOC[C](CC(C)C[Si](C)(C)C)c1cc(SC)cs1 + methyl radical, [CH3]	306
C-C	CCOC[C](C)c1cc(SC)cs1 + [CH2]C(C)C[Si](C)(C)C	311
C-C	[CH2]C(C)(COCC)c1cc(SC)cs1 + C[CH]C[Si](C)(C)C	358
C-C	CCOCC(C)(C[CH]C[Si](C)(C)C)c1cc(SC)cs1 + methyl radical, [CH3]	349
C-C	C[CH]CC(C)(COCC)c1cc(SC)cs1 + [CH2][Si](C)(C)C	351
C-Si	[CH2]C(C)CC(C)(COCC)c1cc(SC)cs1 + C[Si](C)C	379
C-Si	CCOCC(C)(CC(C)C[Si](C)C)c1cc(SC)cs1 + methyl radical, [CH3]	384
C-C	CCOC[C](C)CC(C)C[Si](C)(C)C + CSc1c[c]sc1	445
C-S	CCOCC(C)(CC(C)C[Si](C)(C)C)c1c[c]cs1 + C[S]	375
C-S	CCOCC(C)(CC(C)C[Si](C)(C)C)c1cc([S])cs1 + methyl radical, [CH3]	273
C-H	[CH2]COCC(C)(CC(C)C[Si](C)(C)C)c1cc(SC)cs1 + hydrogen atom, [H]	429
C-H	C[CH]OCC(C)(CC(C)C[Si](C)(C)C)c1cc(SC)cs1 + hydrogen atom, [H]	398
C-H	CCO[CH]C(C)(CC(C)C[Si](C)(C)C)c1cc(SC)cs1 + hydrogen atom, [H]	400
C-H	[CH2]C(COCC)(CC(C)C[Si](C)(C)C)c1cc(SC)cs1 + hydrogen atom, [H]	429
C-H	CCOCC(C)([CH]C(C)C[Si](C)(C)C)c1cc(SC)cs1 + hydrogen atom, [H]	408
C-H	CCOCC(C)(C[C](C)C[Si](C)(C)C)c1cc(SC)cs1 + hydrogen atom, [H]	394
C-H	[CH2]C(CC(C)(COCC)c1cc(SC)cs1)C[Si](C)(C)C + hydrogen atom, [H]	419
C-H	CCOCC(C)(CC(C)[CH][Si](C)(C)C)c1cc(SC)cs1 + hydrogen atom, [H]	403
C-H	[CH2][Si](C)(C)CC(C)CC(C)(COCC)c1cc(SC)cs1 + hydrogen atom, [H]	421
C-H	CCOCC(C)(CC(C)C[Si](C)(C)C)c1[c]c(SC)cs1 + hydrogen atom, [H]	479
C-H	[CH2]Sc1csc(C(C)(COCC)CC(C)C[Si](C)(C)C)c1 + hydrogen atom, [H]	398
C-H	CCOCC(C)(CC(C)C[Si](C)(C)C)c1cc(SC)[c]s1 + hydrogen atom, [H]	493

CCOCC1CCCN1

bond	radicals formed	bond dissociation enthalpy (kJ/mol)
C-C	methyl radical, [CH3] + [CH2]OCC1CCCN1	366
C-O	ethyl radical, [CH2]C + [O]CC1CCCN1	360
C-O	CC[O] + [CH2]C1CCCN1	364
C-C	[CH2]OCC + [CH]1CCCN1	334
C-H	[CH2]COCC1CCCN1 + hydrogen atom, [H]	431
C-H	C[CH]OCC1CCCN1 + hydrogen atom, [H]	398
C-H	CCO[CH]C1CCCN1 + hydrogen atom, [H]	402
C-H	CCOC[C]1CCCN1 + hydrogen atom, [H]	380
C-H	CCOCC1[CH]CCN1 + hydrogen atom, [H]	410
C-H	CCOCC1C[CH]CN1 + hydrogen atom, [H]	409
C-H	CCOCC1CC[CH]N1 + hydrogen atom, [H]	383
N-H	CCOCC1CCC[N]1 + hydrogen atom, [H]	389

CCOCC1CCCN1CC

bond	radicals formed	bond dissociation enthalpy (kJ/mol)
C-C	methyl radical, [CH3] + [CH2]OCC1CCCN1CC	361
C-O	ethyl radical, [CH2]C + CCN1CCCC1C[O]	353
C-O	CC[O] + [CH2]C1CCCN1CC	354
C-C	[CH2]OCC + CCN1[CH]CCC1	325
C-N	CCOCC1CCC[N]1 + ethyl radical, [CH2]C	320
C-C	[CH2]N1CCCC1COCC + methyl radical, [CH3]	337
C-H	[CH2]COCC1CCCN1CC + hydrogen atom, [H]	427
C-H	C[CH]OCC1CCCN1CC + hydrogen atom, [H]	395
C-H	CCO[CH]C1CCCN1CC + hydrogen atom, [H]	394
C-H	CCOC[C]1CCCN1CC + hydrogen atom, [H]	374
C-H	CCOCC1[CH]CCN1CC + hydrogen atom, [H]	410
C-H	CCOCC1C[CH]CN1CC + hydrogen atom, [H]	405
C-H	CCOCC1CC[CH]N1CC + hydrogen atom, [H]	379
C-H	C[CH]N1CCCC1COCC + hydrogen atom, [H]	382
C-H	[CH2]CN1CCCC1COCC + hydrogen atom, [H]	425

CCOCC1CCNC1

bond	radicals formed	bond dissociation enthalpy (kJ/mol)
C-C	methyl radical, [CH3] + [CH2]OCC1CCNC1	368
C-O	ethyl radical, [CH2]C + [O]CC1CCNC1	358
C-O	CC[O] + [CH2]C1CCNC1	365
C-C	[CH2]OCC + [CH]1CCNC1	356
C-H	[CH2]COCC1CCNC1 + hydrogen atom, [H]	429
C-H	C[CH]OCC1CCNC1 + hydrogen atom, [H]	398
C-H	CCO[CH]C1CCNC1 + hydrogen atom, [H]	399
C-H	CCOC[C]1CCNC1 + hydrogen atom, [H]	410
C-H	CCOCC1[CH]CNC1 + hydrogen atom, [H]	410
C-H	CCOCC1C[CH]NC1 + hydrogen atom, [H]	381
N-H	CCOCC1CC[N]C1 + hydrogen atom, [H]	386
C-H	CCOCC1[CH]NCC1 + hydrogen atom, [H]	383

CCOCC1CN(CC)CC1(C(C)=O)C(O)O

bond	radicals formed	bond dissociation enthalpy (kJ/mol)
C-C	methyl radical, [CH3] + [CH2]OCC1CN(CC)CC1(C(C)=O)C(O)O	364
C-O	ethyl radical, [CH2]C + CCN1CC(C[O])C(C(C)=O)(C(O)O)C1	361
C-O	CC[O] + [CH2]C1CN(CC)CC1(C(C)=O)C(O)O	367
C-C	[CH2]OCC + CCN1C[CH]C(C(C)=O)(C(O)O)C1	361
C-N	CCOCC1C[N]CC1(C(C)=O)C(O)O + ethyl radical, [CH2]C	335
C-C	[CH2]N1CC(COCC)C(C(C)=O)(C(O)O)C1 + methyl radical, [CH3]	353
C-C	CCOCC1CN(CC)C[C]1C(O)O + acetyl radical, C[C]=O	342
C-C	CCOCC1CN(CC)CC1([C]=O)C(O)O + methyl radical, [CH3]	361
C-C	CCOCC1CN(CC)C[C]1C(C)=O + O[CH]O	347
C-O	CCOCC1CN(CC)CC1([CH]O)C(C)=O + hydroxyl radical, [OH]	418
C-H	[CH2]COCC1CN(CC)CC1(C(C)=O)C(O)O + hydrogen atom, [H]	426
C-H	C[CH]OCC1CN(CC)CC1(C(C)=O)C(O)O + hydrogen atom, [H]	405
C-H	CCO[CH]C1CN(CC)CC1(C(C)=O)C(O)O + hydrogen atom, [H]	398
C-H	CCOC[C]1CN(CC)CC1(C(C)=O)C(O)O + hydrogen atom, [H]	407
C-H	CCOCC1[CH]N(CC)CC1(C(C)=O)C(O)O + hydrogen atom, [H]	383
C-H	C[CH]N1CC(COCC)C(C(C)=O)(C(O)O)C1 + hydrogen atom, [H]	401
C-H	[CH2]CN1CC(COCC)C(C(C)=O)(C(O)O)C1 + hydrogen atom, [H]	426
C-H	CCOCC1CN(CC)[CH]C1(C(C)=O)C(O)O + hydrogen atom, [H]	389
C-H	[CH2]C(=O)C1(C(O)O)CN(CC)CC1COCC + hydrogen atom, [H]	405
C-H	CCOCC1CN(CC)CC1([C](O)O)C(C)=O + hydrogen atom, [H]	402
O-H	CCOCC1CN(CC)CC1(C(C)=O)C([O])O + hydrogen atom, [H]	448

CCOCCC1CCC1

bond	radicals formed	bond dissociation enthalpy (kJ/mol)
C-C	methyl radical, [CH3] + [CH2]OCCC1CCC1	365
C-O	ethyl radical, [CH2]C + [O]CCC1CCC1	360
C-O	CC[O] + [CH2]CC1CCC1	361
C-C	[CH2]OCC + [CH2]C1CCC1	359
C-C	[CH2]COCC + [CH]1CCC1	382
C-H	[CH2]COCCC1CCC1 + hydrogen atom, [H]	430
C-H	C[CH]OCCC1CCC1 + hydrogen atom, [H]	398
C-H	CCO[CH]CC1CCC1 + hydrogen atom, [H]	399
C-H	CCOC[CH]C1CCC1 + hydrogen atom, [H]	418
C-H	CCOCC[C]1CCC1 + hydrogen atom, [H]	413
C-H	CCOCCC1[CH]CC1 + hydrogen atom, [H]	421
C-H	CCOCCC1C[CH]C1 + hydrogen atom, [H]	418

CCOCCCc1n[nH]c(Cl)c1OCOc1nnco1

bond	radicals formed	bond dissociation enthalpy (kJ/mol)
C-C	methyl radical, [CH3] + [CH2]OCCCc1n[nH]c(Cl)c1OCOc1nnco1	369
C-O	ethyl radical, [CH2]C + [O]CCCc1n[nH]c(Cl)c1OCOc1nnco1	363
C-O	CC[O] + [CH2]CCc1n[nH]c(Cl)c1OCOc1nnco1	371
C-C	[CH2]OCC + [CH2]Cc1n[nH]c(Cl)c1OCOc1nnco1	374
C-C	[CH2]COCC + [CH2]c1n[nH]c(Cl)c1OCOc1nnco1	354
C-C	[CH2]CCOCC + Clc1[nH]n[c]c1OCOc1nnco1	475
C-Cl	CCOCCCc1n[nH][c]c1OCOc1nnco1 + chlorine atom, [Cl]	425
C-O	CCOCCCc1[c]c(Cl)[nH]n1 + [O]COc1nnco1	440
C-O	CCOCCCc1n[nH]c(Cl)c1[O] + [CH2]Oc1nnco1	273
C-O	[CH2]Oc1c(CCCOCC)n[nH]c1Cl + [O]c1nnco1	283
C-O	CCOCCCc1n[nH]c(Cl)c1OC[O] + [c]1nnco1	468
C-H	[CH2]COCCCc1n[nH]c(Cl)c1OCOc1nnco1 + hydrogen atom, [H]	429
C-H	C[CH]OCCCc1n[nH]c(Cl)c1OCOc1nnco1 + hydrogen atom, [H]	400
C-H	CCO[CH]CCc1n[nH]c(Cl)c1OCOc1nnco1 + hydrogen atom, [H]	405
C-H	CCOC[CH]Cc1n[nH]c(Cl)c1OCOc1nnco1 + hydrogen atom, [H]	418
C-H	CCOCC[CH]c1n[nH]c(Cl)c1OCOc1nnco1 + hydrogen atom, [H]	372
N-H	CCOCCCC1=N[N]C(Cl)=C1OCOc1nnco1 + hydrogen atom, [H]	416
C-H	CCOCCCc1n[nH]c(Cl)c1O[CH]Oc1nnco1 + hydrogen atom, [H]	423
C-H	CCOCCCc1n[nH]c(Cl)c1OCOc1nn[c]o1 + hydrogen atom, [H]	505